**Calculated weakest bonds of unstable molecules (gas phase, 298.15 K, ±2 kJ/mol)**

| molecule | weakest bond | bond dissociation enthalpy (kJ/mol) |
| --- | --- | --- |
| O=[N+]([O-])OC1CCCCC1 | N-O | 177.5 |
| O=[N+]([O-])OCCF | N-O | 171.0 |